## Bonds broken and formed (computed, isolated molecules, 298.15 K, bond dissociation enthalpies in kcal/mol, machine-learned potential, ±0.6 kcal/mol)

CC(C)c1cccc(C(=O)CF)c1 + hydrogen fluoride, F → FCF + CC(C)c1cccc(C=O)c1; broken C-C in CC(C)c1cccc(C(=O)CF)c1 81.6, F-H in hydrogen fluoride, F 136.3; formed C-F in FCF 119.6, C-H in CC(C)c1cccc(C=O)c1 90.9; ΔH 217.9 - 210.5 = 7.4 kcal/mol

CC(C)c1cccc(C(=O)CO)c1 + hydrogen sulfide, S → methanethiol, CS + CCc1cccc(C(=O)CO)c1; broken C-C in CC(C)c1cccc(C(=O)CO)c1 76.8, S-H in hydrogen sulfide, S 90.9; formed C-S in methanethiol, CS 74.4, C-H in CCc1cccc(C(=O)CO)c1 87.6; ΔH 167.7 - 162.0 = 5.7 kcal/mol

CCC(=O)c1cccc(C#N)c1 + water, O → propionic acid, CCC(=O)O + benzonitrile, N#Cc1ccccc1; broken C-C in CCC(=O)c1cccc(C#N)c1 97.8, O-H in water, O 118.6; formed C-O in propionic acid, CCC(=O)O 109.4, C-H in benzonitrile, N#Cc1ccccc1 113.4; ΔH 216.4 - 222.8 = -6.4 kcal/mol

CCC(=O)c1cccc(C2CC2)c1 + hydrogen chloride, Cl → chlorocyclopropane, ClC1CC1 + CCC(=O)c1ccccc1; broken C-C in CCC(=O)c1cccc(C2CC2)c1 113.0, Cl-H in hydrogen chloride, Cl 103.0; formed C-Cl in chlorocyclopropane, ClC1CC1 91.7, C-H in CCC(=O)c1ccccc1 112.7; ΔH 216.0 - 204.4 = 11.6 kcal/mol

CCC(=O)c1cccc(Cc2ccccc2)c1 + hydrogen peroxide, OO → methanol, CO + O=C(CO)c1cccc(Cc2ccccc2)c1; broken C-C in CCC(=O)c1cccc(Cc2ccccc2)c1 84.6, O-O in hydrogen peroxide, OO 50.1; formed C-O in methanol, CO 91.8, C-O in O=C(CO)c1cccc(Cc2ccccc2)c1 90.5; ΔH 134.7 - 182.3 = -47.6 kcal/mol